Electron affinities of radicals (computed, gas phase, 298.15 K, ±0.5 kcal/mol)

radical: anion, electron affinity (kcal/mol)
- [CH2]C(=O)c1cc(CC)on1: [CH2-]C(=O)c1cc(CC)on1, 49.2
- C=C(C)[C](C=O)C=CP(C)C: C=C(C)[C-](C=O)C=CP(C)C, 49.9